Deprotonation enthalpies of c1scc2c1CCCN2 (computed, gas phase, 298.15 K, ±2 kJ/mol)

ion formed,atom,deprotonation enthalpy (kJ/mol)
c1scc2c1CCC[N-]2,N,1546.9